# Bond dissociation enthalpy by substituent (computed, isolated molecules, 298.15 K, ±0.5 kcal/mol)

substituent	molecule	product	bond dissociation enthalpy (kcal/mol)
aminomethyl	CC(C)c1cnc(CN)cn1	CC(C)c1[c]nc(CN)cn1 + [H]	106.2
tert-butyl	CC(C)c1cnc(C(C)(C)C)cn1	CC(C)c1[c]nc(C(C)(C)C)cn1 + [H]	106.3
vinyl	C=Cc1cnc(C(C)C)cn1	C=Cc1cnc(C(C)C)[c]n1 + [H]	106.4
ethyl	CCc1cnc(C(C)C)cn1	CCc1cnc(C(C)C)[c]n1 + [H]	106.5
dimethylamino	CC(C)c1cnc(N(C)C)cn1	CC(C)c1[c]nc(N(C)C)cn1 + [H]	106.5
phenyl	CC(C)c1cnc(-c2ccccc2)cn1	CC(C)c1[c]nc(-c2ccccc2)cn1 + [H]	106.7
H	CC(C)c1cnccn1	CC(C)c1[c]nccn1 + [H]	106.9
methoxycarbonyl	COC(=O)c1cnc(C(C)C)cn1	COC(=O)c1cnc(C(C)C)[c]n1 + [H]	107.1
acetyl	CC(=O)c1cnc(C(C)C)cn1	CC(=O)c1cnc(C(C)C)[c]n1 + [H]	107.4
amino	CC(C)c1cnc(N)cn1	CC(C)c1[c]nc(N)cn1 + [H]	107.4
methylthio	CSc1cnc(C(C)C)cn1	CSc1cnc(C(C)C)[c]n1 + [H]	107.6
formyl	CC(C)c1cnc(C=O)cn1	CC(C)c1[c]nc(C=O)cn1 + [H]	107.6
mercapto	CC(C)c1cnc(S)cn1	CC(C)c1[c]nc(S)cn1 + [H]	107.7
acetamido	CC(=O)Nc1cnc(C(C)C)cn1	CC(=O)Nc1cnc(C(C)C)[c]n1 + [H]	107.7
carbamoyl	CC(C)c1cnc(C(N)=O)cn1	CC(C)c1[c]nc(C(N)=O)cn1 + [H]	107.8
hydroxymethyl	CC(C)c1cnc(CO)cn1	CC(C)c1[c]nc(CO)cn1 + [H]	108.0
bromo	CC(C)c1cnc(Br)cn1	CC(C)c1[c]nc(Br)cn1 + [H]	108.1
methylsulfonyl	CC(C)c1cnc(S(C)(=O)=O)cn1	CC(C)c1[c]nc(S(C)(=O)=O)cn1 + [H]	108.3
nitro	CC(C)c1cnc([N+](=O)[O-])cn1	CC(C)c1[c]nc([N+](=O)[O-])cn1 + [H]	108.5
carboxy	CC(C)c1cnc(C(=O)O)cn1	CC(C)c1[c]nc(C(=O)O)cn1 + [H]	108.7